Geometry (calculated, gas phase, Å, at the energy minimum):

17
C6H8N2O
C -1.4929 0.9862 1.3060
N -1.9960 0.0443 1.7493
H 2.0262 0.2750 -0.5423
H -1.4453 3.0181 0.8550
H 0.1224 2.3048 1.2170
H -0.7110 -1.9776 0.6078
H 0.2737 0.9637 -2.2251
H 0.0404 -3.2970 -0.3403
C -0.8236 2.1409 0.6967
H 0.9452 -2.4451 0.9388
N -0.6341 1.9675 -0.7452
C 0.1625 1.0620 -1.1491
O 0.8693 -1.5938 -2.0282
C 0.2070 -2.3396 0.1424
H 0.7923 0.1493 0.7231
C 0.6944 -1.3367 -0.8599
C 0.9694 0.0780 -0.3460

Structure: CC(=O)C/C=N\CC#N